Electron affinities of radicals (calculated, gas phase, 298.15 K, machine-learned potential, ±0.5 kcal/mol):

| radical | anion | electron affinity (kcal/mol) |
| --- | --- | --- |
| [CH2]S(C)=O | [CH2-]S(C)=O | 39.3 |
| Cc1ccc([CH]S(C)=O)cc1 | Cc1ccc([CH-]S(C)=O)cc1 | 41.4 |
| [CH2]S(=O)Cc1ccc(C)cc1 | [CH2-]S(=O)Cc1ccc(C)cc1 | 42.2 |
| [CH2]S(=O)Cc1ccncc1 | [CH2-]S(=O)Cc1ccncc1 | 48.4 |
| [CH2]S(=O)Cc1ccc([N+](=O)[O-])cc1 | [CH2-]S(=O)Cc1ccc([N+](=O)[O-])cc1 | 53.1 |
| CS(=O)[CH]c1ccncc1 | CS(=O)[CH-]c1ccncc1 | 54.9 |
| CS(=O)[CH]c1ccc([N+](=O)[O-])cc1 | CS(=O)[CH-]c1ccc([N+](=O)[O-])cc1 | 63.9 |
| [C]#CCCSCC#CC | [C-]#CCCSCC#CC | 71.8 |
| [C]#CCCSCBr | [C-]#CCCSCBr | 77.3 |